Reaction energies (computed, isolated molecules, 298.15 K, ±2 kJ/mol):

reaction	type	ΔH (kJ/mol)	ΔG (kJ/mol)
C#CCNC(=O)C(Cl)C(F)F + hydrogen chloride, Cl ⇌ C#CCNC(=O)CC(F)F + chlorine, ClCl	reverse of the chlorination of a saturated carbon	105.9	101.0
C=CCNC(=O)CC(F)F ⇌ C#CCNC(=O)CC(F)F + hydrogen, [H][H]	reverse of the hydrogenation of the C#C bond to C=C	177.3	139.2
aminomethylacetylene, C#CCN + O=C(O)CC(F)F ⇌ C#CCNC(=O)CC(F)F + water, O	reverse of the hydrolysis of the C(=O)-N bond	-23.6	-18.8
C#CCNC=O + CCC(F)F ⇌ C#CCNC(=O)CC(F)F + methane, C	reverse of the exchange of groups with methane	-30.4	-21.1
CC(N)(Cl)C#N + fluoromethane, CF ⇌ N#CC(N)(Cl)CF + methane, C	reverse of the exchange of groups with methane	-9.8	-4.5
N#CC(N)(Cl)C(F)Cl + hydrogen chloride, Cl ⇌ N#CC(N)(Cl)CF + chlorine, ClCl	reverse of the chlorination of a saturated carbon	113.6	110.2
NC(=O)C(N)(Cl)CF ⇌ N#CC(N)(Cl)CF + water, O	reverse of the addition of water to the C≡N bond	105.6	56.0
hydrogen cyanide, C#N + CC(N)(Cl)CF ⇌ N#CC(N)(Cl)CF + methane, C	reverse of the exchange of groups with methane	8.6	9.1